Torsional profiles of CCC(F)F, computed (gas phase, the rest relaxed at each angle, atoms numbered as in the SMILES, hydrogens last, from a machine-learned potential, ±0.4 kJ/mol):

C1-C2-C3-F4 angle (degrees)  torsional energy (kJ/mol)
-165                         1.9
-150                         6.8
-135                         12.0
-120                         14.0
-105                         11.5
-90                          6.1
-75                          1.4
-60                          0.1
-45                          2.5
-30                          7.8
-15                          13.9
0                            17.0
15                           13.9
30                           7.8
45                           2.5
60                           0.1
75                           1.4
90                           6.1
105                          11.5
120                          14.0
135                          12.0
150                          6.8
165                          1.9
180                          0.0